Calculated tautomers (isolated molecules, 298.15 K, ±0.2 to 1 kcal/mol)

tautomer A: tautomer B, ΔH (A to B) (kcal/mol), ΔG (A to B) (kcal/mol), B at equilibrium (%)
NC=NN: N=CNN, 3.6, 3.4, <1
O=C(NCN(c1cccc(O)c1)C1CCSC1F)n1nccn1: O=C1C=CC=C(N(CN=C(O)n2nccn2)C2CCSC2F)C1, 33.4, 33.1, <1
O=C(NCN(c1cccc(O)c1)C1CCSC1F)n1nccn1: OC(=NCN(c1cccc(O)c1)C1CCSC1F)n1nccn1, 19.9, 19.2, <1
O=C(NCN(c1cccc(O)c1)C1CCSC1F)n1nccn1: O=C1C=CC=C(N(CNC(=O)n2nccn2)C2CCSC2F)C1, 16.8, 15.8, <1